Conformers of C[Si](C)(C)c1ccc(O)s1 (calculated, gas phase, atoms numbered as in the SMILES, hydrogens last, ±0.4 kJ/mol)

| conformer | shape | energy above the lowest (kJ/mol) |
| --- | --- | --- |
| 1 | C1-Si2-C5-C6 0°; C7-C8-O9-H22 0° | 0.0 |
| 2 | C1-Si2-C5-C6 -119°; C7-C8-O9-H22 178° | 0.4 |